Calculated positions (Å), relaxed molecules. Atoms in the order of the SMILES, hydrogens last

CC(=O)NCC(=O)SCCC(=O)O

atom x y z
C1 0.684 -3.163 -1.766
C2 0.946 -2.093 -0.743
O3 1.627 -1.112 -0.993
N4 0.391 -2.294 0.485
C5 0.362 -1.221 1.440
C6 -0.660 -0.154 1.065
O7 -1.340 -0.224 0.075
S8 -0.706 1.215 2.197
C9 -1.466 2.434 1.096
C10 -0.466 3.132 0.168
C11 0.130 2.181 -0.843
O12 -0.309 1.999 -1.948
O13 1.191 1.534 -0.338
H14 -0.043 -2.776 -2.476
H15 0.302 -4.082 -1.327
H16 1.607 -3.367 -2.302
H17 -0.311 -3.009 0.556
H18 1.338 -0.740 1.467
H19 0.143 -1.607 2.434
H20 -1.935 3.165 1.751
H21 -2.240 1.924 0.527
H22 0.331 3.582 0.759
H23 -0.994 3.908 -0.382
H24 1.412 0.771 -0.901

Cc1ccc(/C=N/O)cc1

atom x y z
C1 -1.642 2.821 -0.444
C2 -0.849 1.557 -0.278
C3 -1.457 0.386 0.185
C4 -0.730 -0.778 0.371
C5 0.641 -0.802 0.093
C6 1.453 -2.004 0.269
N7 0.936 -3.096 0.685
O8 1.915 -4.094 0.772
C9 1.252 0.360 -0.374
C10 0.514 1.524 -0.558
H11 -1.216 3.453 -1.221
H12 -1.651 3.395 0.483
H13 -2.676 2.604 -0.706
H14 -2.518 0.390 0.398
H15 -1.213 -1.678 0.726
H16 2.515 -1.958 0.040
H17 1.415 -4.849 1.085
H18 2.311 0.352 -0.598
H19 1.004 2.415 -0.927

CCBCC=O

atom x y z
C1 0.917 0.818 -1.642
C2 0.991 1.127 -0.151
B3 0.204 0.209 0.831
C4 -0.659 -1.017 0.367
C5 -1.766 -1.349 1.313
O6 -2.940 -1.289 1.035
H7 1.279 -0.188 -1.856
H8 -0.108 0.878 -2.007
H9 1.515 1.513 -2.229
H10 0.640 2.149 0.047
H11 2.032 1.153 0.191
H12 0.294 0.419 2.006
H13 0.077 -1.837 0.415
H14 -1.027 -0.956 -0.655
H15 -1.448 -1.630 2.334

CSC=C=CN

atom x y z
C1 0.579 -1.998 -0.386
S2 0.413 -1.975 1.401
C3 -0.262 -0.366 1.625
C4 -0.533 0.491 0.673
C5 -0.770 1.288 -0.345
N6 0.167 2.141 -0.949
H7 -0.395 -1.902 -0.860
H8 1.023 -2.956 -0.644
H9 1.225 -1.189 -0.719
H10 -0.441 -0.137 2.669
H11 -1.742 1.282 -0.822
H12 -0.235 3.006 -1.272
H13 0.973 2.316 -0.370

N#CCCC=C=Cc1ccc(N)cc1

atom x y z
N1 1.260 1.888 2.233
C2 1.882 2.413 1.413
C3 2.663 3.059 0.358
C4 2.658 2.241 -0.941
C5 1.271 2.093 -1.504
C6 0.678 0.942 -1.681
C7 0.090 -0.221 -1.845
C8 -0.711 -0.921 -0.833
C9 -0.847 -0.438 0.472
C10 -1.600 -1.124 1.408
C11 -2.241 -2.321 1.071
N12 -3.046 -2.979 2.004
C13 -2.109 -2.809 -0.228
C14 -1.351 -2.116 -1.162
H15 3.681 3.196 0.721
H16 2.241 4.050 0.183
H17 3.300 2.757 -1.656
H18 3.085 1.257 -0.758
H19 0.739 3.008 -1.754
H20 0.199 -0.714 -2.807
H21 -0.348 0.476 0.765
H22 -1.689 -0.733 2.414
H23 -2.799 -2.795 2.962
H24 -3.149 -3.967 1.838
H25 -2.602 -3.731 -0.508
H26 -1.256 -2.511 -2.166

CO/C(CCC(=O)O)=N/CCF

atom x y z
C1 1.847 -0.604 -2.104
O2 0.811 -1.216 -1.339
C3 -0.068 -0.365 -0.763
C4 -1.113 -1.141 -0.009
C5 -0.514 -2.097 1.013
C6 0.146 -1.369 2.149
O7 0.064 -0.187 2.366
O8 0.846 -2.206 2.938
N9 0.049 0.883 -0.918
C10 -0.893 1.774 -0.263
C11 -0.365 3.180 -0.419
F12 -1.262 4.074 0.150
H13 1.426 -0.026 -2.923
H14 2.451 -1.422 -2.480
H15 2.441 0.059 -1.479
H16 -1.797 -0.452 0.480
H17 -1.681 -1.721 -0.738
H18 -1.289 -2.731 1.446
H19 0.217 -2.762 0.555
H20 1.214 -1.669 3.651
H21 -0.997 1.547 0.799
H22 -1.880 1.717 -0.730
H23 -0.249 3.439 -1.471
H24 0.592 3.292 0.087